Calculated reaction enthalpies from bond strengths (gas phase, 298.15 K, bond dissociation enthalpies in kcal/mol, ±0.6 kcal/mol):

COC(=O)c1c[nH]c(C#N)n1 + F → COC(=O)c1c[nH]c(F)n1 + C#N; broken C-C in COC(=O)c1c[nH]c(C#N)n1 133.9, F-H in F 136.3; formed C-F in COC(=O)c1c[nH]c(F)n1 129.2, C-H in C#N 126.3; ΔH 270.2 - 255.5 = 14.7 kcal/mol

COC(=O)c1c[nH]c(C(C)(C)C)n1 + Cl → CC(C)(C)c1nc(C(=O)OCCl)c[nH]1 + [H][H]; broken C-H in COC(=O)c1c[nH]c(C(C)(C)C)n1 98.8, Cl-H in Cl 103.0; formed C-Cl in CC(C)(C)c1nc(C(=O)OCCl)c[nH]1 82.0, H-H in [H][H] 104.1; ΔH 201.8 - 186.1 = 15.7 kcal/mol